Calculated positions (Å), relaxed molecules. Atoms in the order of the SMILES, hydrogens last

CS[SiH2]CCN

atom,x (Å),y (Å),z (Å)
C1,-0.16,-2.38,0.48
S2,1.45,-1.54,0.52
Si3,1.17,-0.22,-1.13
C4,-0.31,0.91,-0.99
C5,-0.39,1.77,0.27
N6,-0.75,0.96,1.43
H7,-0.33,-2.85,-0.48
H8,-0.13,-3.15,1.25
H9,-0.96,-1.68,0.71
H10,1.03,-1.01,-2.38
H11,2.42,0.56,-1.18
H12,-0.27,1.55,-1.87
H13,-1.23,0.32,-1.07
H14,0.55,2.32,0.40
H15,-1.18,2.52,0.14
H16,-0.96,1.56,2.22
H17,0.03,0.38,1.70

C=C(CO/C=C\OC(F)(F)F)C(=O)OC

atom,x (Å),y (Å),z (Å)
C1,0.70,0.54,-0.79
C2,-0.43,-0.15,-1.00
C3,-1.58,-0.18,-0.03
O4,-1.27,0.47,1.19
C5,-0.56,-0.28,2.05
C6,0.11,0.24,3.08
O7,0.08,1.61,3.31
C8,1.29,2.19,3.45
F9,1.10,3.46,3.73
F10,2.01,1.63,4.43
F11,2.03,2.10,2.34
C12,-0.65,-0.95,-2.22
O13,-1.66,-1.60,-2.39
O14,0.35,-0.89,-3.11
C15,0.13,-1.67,-4.29
H16,1.49,0.53,-1.52
H17,0.83,1.12,0.11
H18,-2.43,0.35,-0.45
H19,-1.89,-1.21,0.15
H20,-0.57,-1.35,1.91
H21,0.63,-0.37,3.80
H22,-0.78,-1.36,-4.79
H23,0.06,-2.73,-4.04
H24,1.00,-1.49,-4.92